# Car of single atoms of S, S26, computed

Start (Å):
S (-6.62, -0.10, -0.01); S (-4.67, -0.04, -0.06); S (-2.69, 0.02, 0.07); S (-0.80, -0.03, 0.08); S (1.18, -0.02, -0.02); S (3.07, -0.06, -0.01); S (5.15, 0.11, -0.09); S (6.56, 0.32, 0.05); S (6.59, 2.43, -0.09); S (5.03, 2.63, -0.11); S (3.14, 2.87, 0.01); S (2.12, 4.70, -0.05); S (0.84, 5.20, 0.07); S (-1.12, 5.27, -0.00); S (-2.94, 4.81, -0.00); S (-3.70, 3.25, 0.05); S (-5.31, 2.60, 0.02); S (-6.63, 1.95, -0.03); S (-2.10, -2.00, 0.03); S (-5.82, -2.01, 0.04); S (-4.92, -3.61, -0.00); S (-2.99, -3.48, -0.02); S (5.81, -2.01, 0.04); S (2.07, -2.02, 0.01); S (3.04, -3.52, -0.04); S (4.94, -3.53, -0.02)

Relaxed: S7, S6, S4 and 3 S3
Energy released: 59.4 eV, ±2%

Heated to 2200 K, 1.5 ps at each temperature: S6, 2 S4 and 4 S3


# Cube of single atoms of H and Li, H9Li9

Start (Å):
Li (1.47, -0.02, -0.03); H (2.92, 0.05, 0.05); Li (3.10, 1.21, 0.00); H (3.15, 2.85, -0.02); Li (1.93, 3.05, 0.00); H (0.39, 3.08, -0.05); Li (-0.02, 2.17, -0.10); H (0.04, -0.13, 2.31); Li (2.14, -0.03, 3.09); H (2.98, 0.42, 3.12); Li (3.19, 2.04, 3.12); H (2.73, 3.12, 3.04); Li (1.35, 3.10, 3.12); H (0.02, 2.90, 3.07); Li (0.09, 1.38, 3.12); H (3.15, -0.10, 1.60); Li (3.05, 2.99, 1.55); H (0.04, 3.06, 1.50)

Relaxed: H9Li9
Energy released: 2143 kJ/mol, ±2%

Relaxed positions (Å):
Li (0.81, 0.09, 0.27); H (2.18, 0.76, -0.60); Li (3.67, 1.16, 0.41); H (3.61, 2.92, -0.01); Li (2.03, 2.54, -0.84); H (1.06, 3.61, 0.23); Li (-0.24, 2.75, 1.06); H (0.91, -0.50, 2.01); Li (2.38, -0.06, 2.89); H (2.35, 1.20, 4.18); Li (3.70, 2.01, 3.25); H (2.75, 3.50, 2.92); Li (1.33, 2.61, 3.67); H (-0.20, 2.35, 2.85); Li (-0.44, 0.64, 2.34); H (3.88, 0.65, 2.08); Li (2.61, 3.83, 1.19); H (-0.68, 1.07, 0.58)

Heated to 2200 K, 1.5 ps at each temperature: H8Li7 and HLi2


# Pair of linked rings of single atoms of C and F, C12F12

Start (Å):
F (2.80, -0.13, 0.06); C (2.25, 1.40, -0.07); F (1.32, 2.37, -0.01); C (-0.08, 2.79, 0.07); F (-1.49, 2.53, 0.01); C (-2.33, 1.26, -0.01); F (-2.70, 0.07, 0.03); C (-2.39, -1.31, -0.04); F (-1.43, -2.56, 0.02); C (-0.08, -2.72, 0.07); F (1.32, -2.24, -0.03); C (2.34, -1.36, 0.01); F (5.78, 0.08, 0.02); C (5.23, 0.08, 1.42); F (4.20, 0.00, 2.34); C (2.86, -0.10, 2.67); F (1.32, -0.02, 2.44); C (0.57, -0.03, 1.45); F (0.20, -0.04, 0.07); C (0.48, -0.03, -1.37); F (1.46, -0.13, -2.51); C (2.91, -0.05, -2.63); F (3.99, -0.03, -2.33); C (5.22, -0.00, -1.36)

Relaxed: C3F3, C2F3, 3 C2F2 and C
Energy released: 1742 kcal/mol, ±2%

Relaxed positions (Å):
F (3.58, -0.49, 0.89); C (0.75, 1.88, 1.34); F (0.81, 3.04, 0.82); C (-2.24, 3.74, -0.39); F (-1.69, 4.78, 0.13); C (-2.75, 2.80, -0.89); F (-3.31, 1.78, -1.42); C (-1.41, -1.95, -1.02); F (-2.34, -4.08, -0.40); C (-2.20, -2.94, -1.00); F (1.93, -1.62, 0.02); C (3.05, -0.98, -0.21); F (7.65, -0.74, -1.24); C (6.89, -0.76, 1.11); F (6.50, -0.77, 2.33); C (3.47, -1.27, 3.53); F (0.59, -0.37, 2.35); C (0.66, 0.81, 1.85); F (-1.00, 0.32, -0.69); C (-0.81, -0.82, -1.32); F (0.12, -0.69, -2.24); C (3.56, -0.85, -1.42); F (4.65, -0.23, -1.78); C (7.25, -0.75, -0.02)

Heated to 2200 K, 1.5 ps at each temperature: C3F3, C2F3, C3F2 and 2 C2F2


# Snake of single atoms of Cl, Cl12

Start (Å):
Cl (0.04, -0.11, -0.04); Cl (1.03, 1.66, -0.07); Cl (2.67, 2.55, -0.00); Cl (4.02, 1.44, 0.05); Cl (5.16, -0.14, -0.06); Cl (6.28, -1.90, 0.04); Cl (7.98, -2.70, 0.05); Cl (9.29, -1.21, -0.04); Cl (10.39, 0.56, 0.05); Cl (11.49, 2.14, -0.00); Cl (13.29, 2.48, -0.02); Cl (14.48, 0.86, -0.03)

Relaxed: 5 Cl2 and 2 Cl
Energy released: 338 kcal/mol, ±2%


# Star of single atoms of O, O21

Start (Å):
O 0.01 4.70 0.00
O -0.40 3.38 -0.06
O -0.85 2.15 -0.02
O -1.37 0.70 -0.04
O -1.70 -0.40 0.01
O -2.11 -1.76 -0.15
O -2.58 -2.93 0.01
O -1.23 -2.68 -0.04
O -0.09 -1.92 0.06
O 0.92 -0.93 -0.04
O 2.05 -0.31 0.01
O 3.14 0.44 0.05
O 4.22 1.29 -0.03
O 1.88 1.49 0.03
O 0.59 1.39 -0.04
O -2.00 1.44 -0.15
O -3.40 1.42 0.04
O -3.05 0.49 -0.03
O 1.33 -2.60 -0.08
O 2.29 -3.46 -0.00
O 2.10 -1.75 -0.03

Relaxed: 2 O3, 7 O2 (oxygen) and O
Energy released: 77.2 eV, ±2%

Relaxed positions (Å):
O (1.22, 6.12, -0.02); O (1.25, 4.91, 0.04); O (-1.83, 3.79, 0.03); O (-2.10, 0.57, 0.26); O (-2.56, -0.54, 0.25); O (-2.35, -3.59, -0.20); O (-2.68, -4.99, -0.28); O (-1.31, -4.58, -0.09); O (0.24, -2.03, -0.37); O (0.74, -1.18, 0.33); O (3.62, -0.70, 0.31); O (5.09, 1.70, 0.35); O (4.98, 2.43, -0.60); O (1.93, 1.80, 0.18); O (0.73, 1.91, 0.21); O (-3.04, 3.74, 0.09); O (-5.94, 2.17, 0.27); O (-5.18, 1.23, 0.28); O (2.27, -4.47, -0.85); O (1.71, -4.71, 0.26); O (2.98, -3.42, -0.92)

Heated to 2200 K, 1.5 ps at each temperature: 9 O2 (oxygen) and 3 O


# Tree of single atoms of Si, Si12

Start (Å):
Si (-0.11, -0.09, 0.04); Si (0.00, 2.00, 0.12); Si (0.03, 3.97, 0.02); Si (0.02, 6.07, 0.13); Si (0.09, 8.11, -0.01); Si (0.04, 9.98, -0.07); Si (-4.39, 4.39, 0.01); Si (-2.12, 3.69, -0.09); Si (2.20, 3.51, -0.08); Si (4.40, 4.34, 0.03); Si (-2.94, 7.82, 0.01); Si (2.83, 7.84, -0.06)

Relaxed: Si12
Energy released: 409 kcal/mol, ±2%

Relaxed positions (Å):
Si 0.82 1.99 -2.03
Si -0.78 2.84 -0.60
Si 1.57 5.10 1.36
Si 0.03 6.80 2.00
Si -1.46 7.67 0.28
Si -0.99 6.72 -1.99
Si -1.57 5.09 -0.47
Si -0.48 3.93 1.45
Si 1.51 3.67 -0.76
Si 2.85 5.62 -0.59
Si -2.13 5.67 1.83
Si 0.68 6.52 -0.43